Enthalpies of isomers, calculated (isolated molecules, 298.15 K):

C14H20O2 (±0.7 kcal/mol):

| isomer | relative enthalpy (kcal/mol) |
| --- | --- |
| CCc1cccc(C(=O)OCC(C)(C)C)c1 | 0.0 |
| COC(=O)c1cccc(CCC(C)(C)C)c1 | 3.7 |
| COC(=O)CCc1cccc(C(C)(C)C)c1 | 4.6 |
| CC(=O)OCCCCCCc1ccccc1 | 7.4 |
| CC(C)(C)C[C@@H](CC=O)Oc1ccccc1 | 25.9 |
| O[C@@H](c1ccco1)[C@H]1CCC[C@H]2CCC[C@@H]21 | 27.3 |
| CC(C)(C)[C@@H](CC=O)COc1ccccc1 | 28.6 |
| COC[C@H]1CC[C@H](Oc2ccccc2)CC1 | 30.4 |
| COc1ccc([C@H]2CC[C@@H](OC)CC2)cc1 | 31.6 |
| Cc1ccc(C[C@@H](O)[C@H](O)C2CCC2)cc1 | 32.0 |
| COc1ccc(/C=C/[C@@H](O)C(C)(C)C)cc1 | 34.1 |
| CO[C@@](O)(CC1CCC1)c1ccc(C)cc1 | 37.1 |

C9H18N2O3S (±0.2 kcal/mol):

| isomer | relative enthalpy (kcal/mol) |
| --- | --- |
| COC(=O)[C@@H]1SCC[C@]1(N)OCCCN | 0.0 |
| COC(=O)[C@@H]1SCC[C@@]1(N)OCCCN | 0.3 |

C10H17BrN2 (±0.2 kcal/mol):

| isomer | relative enthalpy (kcal/mol) |
| --- | --- |
| C=C[C@@H](CN)[C@H]1C[C@@H](C(=C)Br)CN1 | 0.0 |
| C=C[C@@H](CN)[C@H]1C[C@H](C(=C)Br)CN1 | 0.3 |
| C=C[C@@H](CN)[C@@H]1C[C@H](C(=C)Br)CN1 | 0.7 |
| C=C[C@@H](CN)[C@@H]1C[C@@H](C(=C)Br)CN1 | 0.9 |

C4H9NS (±0.16 kcal/mol):

| isomer | relative enthalpy (kcal/mol) |
| --- | --- |
| CCC/N=C/S | 0.0 |
| CCC/N=C\S | 0.0 |

C7H13N (±0.4 kcal/mol):

| isomer | relative enthalpy (kcal/mol) |
| --- | --- |
| CC[C@@H]1C[C@H]1/C=C\N | 0.0 |
| C=CC[C@@H]1CC[C@H]1N | 2.2 |
| C=C[C@@H]1CC[C@H]1CN | 4.1 |
| C=CC[C@@H]1C[C@H]1CN | 6.9 |
| N[C@@H]1CC[C@H]1C1CC1 | 8.9 |
| CN(C)/C=C/C1CC1 | 13.8 |
| C1CC([C@@H]2CCN2)C1 | 14.1 |
| C=C[C@@H]1C[C@H]1N(C)C | 15.2 |

C6H7ClOS (±0.4 kcal/mol):

| isomer | relative enthalpy (kcal/mol) |
| --- | --- |
| O[C@@H](Cl)Cc1cccs1 | 0.0 |
| C=C[C@@H](Cl)S/C=C\C=O | 33.6 |

C7H11ClO2 (±0.2 kcal/mol):

| isomer | relative enthalpy (kcal/mol) |
| --- | --- |
| C#CC[C@@H](O)[C@H](O)CCCl | 0.0 |
| C#CC[C@@H](O)[C@@H](O)CCCl | 1.4 |

C20H25N3 (±1 kcal/mol):

| isomer | relative enthalpy (kcal/mol) |
| --- | --- |
| C(=C/[C@@H]1CN[C@H]2CCCCN[C@@H]2C1)/c1cccc2cnccc12 | 0.0 |
| C(=N/c1cccc2ccnnc12)/[C@@H]1CC[C@H]2CCCCC[C@@H]2C1 | 9.0 |
| C(=N/[C@@]12CC[C@@H]1CC[C@@H]1CCCC[C@H]12)/c1cccc2n[nH]cc12 | 14.8 |